## Geometry and vibrations, calculated (gas phase, Å, at the energy minimum)

### N#Cc1cccc(F)c1/C=N/O, C8H5FN2O

Frequencies (harmonic, cm-1): 38, 109, 121, 149, 171, 228, 307, 326, 392, 419, 433, 450, 527, 543, 560, 594, 613, 721, 746, 811, 883, 924, 953, 970, 994, 1035, 1091, 1178, 1226, 1260, 1284, 1302, 1326, 1444, 1498, 1513, 1618, 1652, 1681, 2280, 3159, 3205, 3218, 3226, 3830
Zero-point energy: 72.9 kcal/mol
Entropy at 298.15 K (vibrations below 60 cm^-1 counted as 60): 419.6 J/(mol K)
Rotational constants (GHz): 1.270, 0.843, 0.508

17
N#Cc1cccc(F)c1/C=N/O
C -0.992 0.339 -1.174
C -1.081 -1.220 0.720
F -2.183 -0.162 -1.537
C -0.431 1.321 -1.966
H 2.398 1.782 -0.162
H -2.137 -1.386 0.539
C 1.568 -0.003 1.509
C -0.388 -0.170 -0.027
H 1.264 2.609 -2.206
C 0.804 1.841 -1.603
N 2.213 -0.220 2.446
C 1.444 1.377 -0.462
H -0.960 1.656 -2.846
N -0.432 -1.942 1.549
H -0.675 -3.335 2.745
O -1.270 -2.870 2.152
C 0.857 0.385 0.324

### CN[C@H]1CO[C@]2(CN)C[C@]3(C)SCCCC[C@@]23[C@@H](O)C1, C15H28N2O2S

Frequencies (harmonic, cm-1): 67, 79, 87, 94, 107, 129, 134, 174, 197, 201, 224, 243, 251, 269, 274, 295, 297, 314, 331, 345, 346, 365, 368, 379, 388, 427, 431, 470, 483, 494, 510, 531, 596, 634, 654, 665, 692, 731, 756, 779, 802, 820, 833, 849, 876, 878, 889, 903, 910, 926, 937, 968, 970, 976, 994, 1011, 1026, 1053, 1062, 1088, 1095, 1103, 1127, 1128, 1134, 1143, 1156, 1162, 1172, 1186, 1206, 1212, 1229, 1231, 1243, 1258, 1267, 1270, 1292, 1300, 1311, 1325, 1333, 1362, 1371, 1378, 1383, 1385, 1390, 1394, 1396, 1407, 1418, 1421, 1460, 1468, 1472, 1484, 1488, 1489, 1496, 1505, 1508, 1509, 1512, 1514, 1520, 1527, 1530, 1662, 2920, 2983, 3015, 3028, 3035, 3047, 3054, 3058, 3061, 3065, 3066, 3071, 3075, 3088, 3095, 3104, 3114, 3126, 3132, 3135, 3151, 3159, 3159, 3176, 3496, 3526, 3546, 3584
Zero-point energy: 270.2 kcal/mol
Entropy at 298.15 K (vibrations below 60 cm^-1 counted as 60): 586.6 J/(mol K)
Rotational constants (GHz): 0.430, 0.297, 0.234

48
CN[C@H]1CO[C@]2(CN)C[C@]3(C)SCCCC[C@@]23[C@@H](O)C1
S -1.993 -1.768 0.984
H 1.659 2.919 1.842
C 1.042 -0.486 1.700
C -1.747 -0.271 -0.012
C -2.925 -0.154 -0.982
H -0.735 0.147 -2.698
H 4.043 -0.119 3.189
H 0.091 -0.514 2.228
C 0.833 -0.796 0.206
H 1.609 -1.331 2.096
H 0.584 -1.850 0.194
C -0.855 -3.082 -1.340
C -0.413 1.425 -0.236
H -2.070 -3.950 0.203
H -3.018 -1.005 -1.648
H 0.084 -3.252 -0.816
H -2.868 0.739 -1.597
H -1.594 1.986 -1.987
H 2.555 0.056 -0.084
H -0.401 4.073 -0.355
H -3.837 -0.093 -0.387
H 0.132 2.158 2.257
O 2.064 -0.681 -0.490
H 0.857 -0.477 -2.347
C -2.021 -3.008 -0.346
H -2.448 1.733 0.708
O 0.757 2.060 0.279
C 1.784 0.794 2.086
H 0.096 2.428 -2.026
C 1.036 2.039 1.657
C -0.306 -0.099 -0.603
C -0.781 2.372 -1.381
C -0.189 -0.548 -2.060
C 4.055 -0.130 2.092
N -1.129 3.721 -0.963
H -0.051 -2.374 -3.165
H -1.274 0.947 1.765
H 1.843 0.813 3.187
H -2.962 -2.917 -0.890
H 5.063 0.092 1.750
C -1.579 1.074 0.731
N 3.131 0.834 1.507
H 3.503 1.767 1.622
H -1.987 3.717 -0.427
C -0.717 -1.973 -2.399
H -1.037 -4.001 -1.906
H -1.688 -1.883 -2.889
H 3.804 -1.133 1.753

### CN[C@H]1CO[C@]2(CN)C[C@@]3(C)SCCCC[C@]23[C@@H](O)C1, C15H28N2O2S

Frequencies (harmonic, cm-1): 39, 55, 81, 102, 140, 152, 170, 176, 200, 205, 221, 227, 252, 266, 270, 297, 308, 320, 322, 342, 358, 374, 380, 394, 409, 431, 444, 457, 482, 495, 543, 562, 582, 587, 622, 650, 664, 724, 753, 768, 779, 789, 836, 851, 859, 877, 892, 903, 934, 950, 964, 968, 981, 990, 1012, 1032, 1050, 1066, 1075, 1092, 1095, 1107, 1113, 1120, 1132, 1138, 1143, 1152, 1170, 1182, 1193, 1208, 1215, 1221, 1241, 1246, 1268, 1282, 1288, 1300, 1306, 1324, 1335, 1340, 1343, 1355, 1366, 1382, 1398, 1404, 1409, 1413, 1418, 1427, 1432, 1463, 1475, 1486, 1492, 1496, 1500, 1502, 1510, 1511, 1517, 1529, 1530, 1541, 1544, 1646, 2970, 2998, 3017, 3020, 3036, 3041, 3051, 3059, 3075, 3081, 3085, 3086, 3096, 3100, 3102, 3110, 3112, 3118, 3120, 3128, 3144, 3149, 3153, 3196, 3508, 3537, 3597, 3662
Zero-point energy: 270.6 kcal/mol
Entropy at 298.15 K (vibrations below 60 cm^-1 counted as 60): 583.7 J/(mol K)
Rotational constants (GHz): 0.518, 0.257, 0.222

48
CN[C@H]1CO[C@]2(CN)C[C@@]3(C)SCCCC[C@]23[C@@H](O)C1
H -1.557 -2.285 3.937
H -2.418 -0.010 3.352
H -0.906 1.144 2.496
C -1.960 -1.606 0.554
H 2.510 -0.610 -3.200
H 2.967 0.329 1.747
H 3.608 -0.342 0.292
S 1.574 1.952 -2.340
C -1.158 0.758 1.504
H 1.669 -1.553 0.133
H -0.553 -1.237 2.129
H 3.880 1.557 -1.817
H -3.242 -1.902 4.341
C 2.782 0.258 0.673
C -1.446 -0.747 1.727
H 0.004 2.706 -0.790
H 0.756 1.623 1.171
C 0.450 0.181 -0.400
C -0.037 -0.477 -2.473
H 2.272 2.393 0.634
H -2.951 -1.231 0.283
C 2.985 1.717 0.166
H 3.307 -0.335 -1.659
H -2.094 1.245 1.234
C 2.374 -0.631 -2.118
H -3.724 0.101 -2.512
H -0.590 0.025 -3.260
H -2.882 -2.861 2.918
C -0.064 1.304 0.533
H 3.327 3.154 -1.375
H 3.958 2.006 0.576
C -2.042 0.364 -1.383
H 1.037 -0.694 1.498
O -1.133 -1.743 -0.594
H -2.580 0.624 -0.477
H -1.744 1.302 -1.843
O -0.615 2.449 -0.091
C 3.074 2.095 -1.321
C 1.447 -0.555 0.504
N -2.856 -0.387 -2.338
H 0.257 -1.461 -2.829
H 2.164 -1.660 -1.834
H -2.087 -2.623 0.920
H -3.089 -1.296 -1.960
N -2.518 -0.800 2.729
C -2.538 -2.023 3.520
C -0.777 -0.483 -1.130
C 1.157 0.267 -1.830

### CN[C@H]1CO[C@]2(CN)C[C@@]3(C)SCCCC[C@@]23[C@H](O)C1, C15H28N2O2S

Frequencies (harmonic, cm-1): 52, 75, 87, 102, 122, 134, 158, 168, 173, 196, 217, 228, 238, 252, 257, 269, 290, 300, 310, 325, 333, 357, 362, 376, 401, 422, 427, 451, 461, 477, 508, 532, 585, 612, 626, 642, 684, 709, 719, 752, 789, 815, 839, 861, 870, 882, 886, 903, 907, 920, 958, 986, 997, 1004, 1011, 1032, 1052, 1058, 1066, 1087, 1098, 1105, 1125, 1129, 1136, 1143, 1162, 1167, 1172, 1176, 1190, 1202, 1219, 1226, 1239, 1258, 1260, 1285, 1294, 1303, 1307, 1320, 1333, 1337, 1354, 1366, 1370, 1377, 1389, 1394, 1399, 1403, 1406, 1420, 1452, 1461, 1464, 1477, 1479, 1487, 1492, 1496, 1500, 1501, 1505, 1509, 1515, 1524, 1530, 1671, 2990, 3020, 3028, 3032, 3040, 3042, 3048, 3054, 3054, 3055, 3058, 3066, 3070, 3078, 3081, 3096, 3099, 3103, 3108, 3113, 3116, 3124, 3129, 3157, 3498, 3517, 3581, 3740
Zero-point energy: 269.5 kcal/mol
Entropy at 298.15 K (vibrations below 60 cm^-1 counted as 60): 592.7 J/(mol K)
Rotational constants (GHz): 0.532, 0.234, 0.209

48
CN[C@H]1CO[C@]2(CN)C[C@@]3(C)SCCCC[C@@]23[C@H](O)C1
C 0.566 0.308 2.391
H 0.005 -3.056 -1.257
H 1.553 -2.375 0.518
C -3.399 -2.083 1.032
C 0.066 -0.363 -1.427
H 2.924 1.928 0.322
H -0.317 -0.125 2.856
H -2.726 -0.590 -1.212
C -2.910 0.039 -0.337
H 0.439 1.010 -3.016
C 1.978 1.470 0.035
H -3.393 -2.757 0.176
C -0.402 -0.457 0.049
H 1.874 -0.969 -1.159
C -3.848 -0.688 0.624
S -1.796 -2.184 1.863
H -0.346 1.765 -1.650
N 1.684 0.195 3.317
H 0.351 1.367 2.241
H 2.564 0.968 -1.951
C 0.424 1.042 -1.927
C 1.783 1.567 -1.475
C -0.820 -3.041 -0.551
C 0.809 -0.378 1.045
C -1.584 0.472 0.316
H 3.315 4.445 -2.356
C -0.600 -1.964 0.501
N 1.943 2.927 -1.974
H -1.748 0.532 1.391
O 2.030 0.113 0.481
H -1.739 -2.876 -1.113
C 0.805 -1.911 1.157
H -0.761 -0.722 -2.041
H -3.428 0.924 -0.709
H 1.760 -0.754 3.658
H 1.321 3.554 -1.480
H 3.777 3.462 -0.962
H 3.922 2.812 -2.599
H -3.977 -0.077 1.520
H -4.097 -2.501 1.758
C 3.306 3.435 -1.951
O 1.147 -1.240 -1.732
H 0.886 -2.319 2.165
H -4.834 -0.782 0.159
H 2.548 0.390 2.826
H -0.897 -4.011 -0.060
H -1.331 1.483 -0.002
H 1.176 2.015 0.540